# Bond strengths of CC#CC(F)(F)F (calculated, isolated molecules, 298.15 K, machine-learned potential, ±0.4 kcal/mol)

| bond | radicals formed | bond dissociation enthalpy (kcal/mol) |
| --- | --- | --- |
| C-H | [CH2]C#CC(F)(F)F + [H] (hydrogen atom) | 92.7 |
| C-F | CC#C[C](F)F + [F] (fluorine atom) | 118.7 |
| C-C | [C]#CC + F[C](F)F | 126.2 |
| C-C | [CH3] (methyl radical) + [C]#CC(F)(F)F | 129.4 |